Acidities of COCc1cccc(NC2SC2S(=O)(=O)c2nnco2)c1 (calculated, gas phase, 298.15 K, from a machine-learned potential, ±0.7 kcal/mol)

ion formed,atom,deprotonation enthalpy (kcal/mol)
COCc1cccc(NC2S[C-]2S(=O)(=O)c2nnco2)c1,C,343.3